# Reaction thermochemistry, computed (gas phase, 298.15 K, machine-learned potential, ±3 kJ/mol)

reaction                                                                                    type                                           reaction enthalpy (kJ/mol)
CC(C)(C)CNC(=O)C(N)S + methane (C) → ethane (CC) + CC(C)CNC(=O)C(N)S                        exchange of groups with methane                23.3
CC(C)(C)CNC(=O)C(N)S + chlorine (ClCl) → CC(C)(C)CNC(=O)C(N)(S)Cl + hydrogen chloride (Cl)  chlorination of a saturated carbon             -115.8
CC(C)(C)CNC(=O)C(N)S + water (O) → CC(C)(C)CN + NC(S)C(=O)O                                 hydrolysis of the C(=O)-N bond                 42.2
CC(C)(C)CNC(=O)C(N)S + chlorine (ClCl) → CC(C)(CCl)CNC(=O)C(N)S + hydrogen chloride (Cl)    chlorination of a saturated carbon             -116.9
CC(C)(C)CNC(=O)C(N)S + methane (C) → isobutane (CC(C)C) + CCNC(=O)C(N)S                     exchange of groups with methane                25.0
C=CC(O)NC=CN(C)C + hydrogen chloride (Cl) → CN(C)C=CNC(O)CCCl                               addition of hydrogen chloride to the C=C bond  -60.8
C=CC(O)NC=CN(C)C + hydrogen chloride (Cl) → CC(Cl)C(O)NC=CN(C)C                             addition of hydrogen chloride to the C=C bond  -67.1
C=CC(O)NC=CN(C)C + chlorine (ClCl) → C=CC(O)NC=CN(C)CCl + hydrogen chloride (Cl)            chlorination of a saturated carbon             -131.6
C=CC(O)NC=CN(C)C + bromine (BrBr) → C=CC(O)NC(Br)C(Br)N(C)C                                 addition of bromine to the C=C bond            -120.5
C=CC(O)NC=CN(C)C + 1,3-butadiene (C=CC=C) → C=CC(O)NC1CC=CCC1N(C)C                          Diels-Alder reaction with 1,3-butadiene        -151.9
C=CC(O)NC=CN(C)C + hydrogen ([H][H]) → CCC(O)NC=CN(C)C                                      hydrogenation of the C=C bond                  -124.4
C=CC(O)NC=CN(C)C → C=CC(=O)NC=CN(C)C + hydrogen ([H][H])                                    loss of hydrogen from the alcohol              2.0
C=CC(O)NC=CN(C)C + hydrogen ([H][H]) → C=CC(O)NCCN(C)C                                      hydrogenation of the C=C bond                  -91.9